Bond strengths of COCC#CCO (computed, isolated molecules, 298.15 K, ±0.019 eV)

bond: radicals formed, bond dissociation enthalpy (eV)
- C-O: C[O] + [CH2]C#CCO, 3.132
- C-O: [CH2]C#CCOC + [OH], 3.505
- C-H: COCC#C[CH]O + [H], 3.604
- C-H: CO[CH]C#CCO + [H], 3.623
- C-O: [CH3] + [O]CC#CCO, 3.678
- C-H: [CH2]OCC#CCO + [H], 4.203
- O-H: COCC#CC[O] + [H], 4.610
- C-C: [C]#CCOC + [CH2]O, 5.172
- C-C: [CH2]OC + [C]#CCO, 5.179